Geometry and vibrations, calculated (gas phase, Å, at the energy minimum)

C=CC[C@@H](Cl)CC[S@@](C)=O, C7H13ClOS:

23
C=CC[C@@H](Cl)CC[S@@](C)=O
C -3.8229 0.1223 -2.0335
C -2.9329 -0.4566 -1.2313
C -2.1303 0.2716 -0.2014
C -0.6270 0.1289 -0.3860
Cl -0.1324 0.8971 -1.9373
C 0.1428 0.7541 0.7637
C 1.6537 0.6206 0.6700
S 2.1167 -1.1265 0.7232
C 3.8777 -0.8495 0.9173
O 1.6089 -1.6466 2.0184
H -4.3837 -0.4502 -2.7576
H -4.0106 1.1870 -1.9853
H -2.7609 -1.5252 -1.3076
H -2.3592 -0.1314 0.7903
H -2.3921 1.3310 -0.1959
H -0.3637 -0.9225 -0.4991
H -0.1889 0.2703 1.6854
H -0.1172 1.8119 0.8304
H 2.0420 1.0400 -0.2586
H 2.1323 1.1001 1.5250
H 4.2591 -0.3249 0.0426
H 4.0420 -0.2749 1.8271
H 4.3464 -1.8264 1.0001

Harmonic vibrations (cm^-1): 34, 42, 52, 75, 104, 182, 186, 214, 227, 282, 336, 370, 380, 419, 426, 520, 616, 644, 684, 706, 820, 914, 940, 942, 947, 966, 975, 1014, 1029, 1066, 1105, 1117, 1131, 1164, 1227, 1241, 1296, 1301, 1328, 1333, 1348, 1371, 1409, 1445, 1456, 1458, 1472, 1475, 1482, 1699, 3021, 3042, 3042, 3049, 3075, 3085, 3099, 3119, 3142, 3148, 3150, 3159, 3239
Zero-point energy: 498 kJ/mol
Entropy at 298.15 K (vibrations below 60 cm^-1 counted as 60): 469.7 J/(mol K)
Rotational constants (GHz): 2.004, 0.445, 0.405

C=CC[C@@H](Cl)CC[S@](C)=O, C7H13ClOS:

23
C=CC[C@@H](Cl)CC[S@](C)=O
C -3.5122 -0.5233 0.6253
C -2.8921 0.4962 0.0342
C -1.9724 1.4449 0.7397
C -0.5599 1.3984 0.1689
Cl 0.4039 2.7219 0.9230
C 0.1280 0.0671 0.3978
C 1.5178 -0.0026 -0.2083
S 2.1428 -1.6885 -0.0604
C 3.6612 -1.4089 -0.9748
O 1.2751 -2.5329 -0.9179
H -3.3749 -0.7256 1.6794
H -4.1724 -1.1770 0.0744
H -3.0492 0.6703 -1.0254
H -2.3445 2.4659 0.6406
H -1.9326 1.2121 1.8051
H -0.5761 1.6358 -0.8948
H 0.1748 -0.1285 1.4715
H -0.4929 -0.7107 -0.0511
H 1.4986 0.2306 -1.2755
H 2.2168 0.6627 0.2992
H 4.1721 -2.3659 -1.0382
H 3.4081 -1.0523 -1.9716
H 4.2801 -0.6896 -0.4411

Harmonic vibrations (cm^-1): 31, 51, 69, 83, 115, 132, 174, 206, 219, 280, 321, 356, 374, 406, 436, 460, 620, 702, 715, 728, 801, 888, 940, 947, 950, 959, 992, 1016, 1038, 1071, 1100, 1116, 1134, 1170, 1227, 1247, 1278, 1316, 1327, 1333, 1347, 1355, 1403, 1450, 1458, 1461, 1475, 1489, 1491, 1694, 3035, 3042, 3043, 3044, 3074, 3092, 3099, 3116, 3142, 3148, 3150, 3160, 3240
Zero-point energy: 498 kJ/mol
Entropy at 298.15 K (vibrations below 60 cm^-1 counted as 60): 473.2 J/(mol K)
Rotational constants (GHz): 1.215, 0.507, 0.373